**Enthalpies of isomers (calculated, gas phase, 298.15 K)**

C10H18O (±0.9 kJ/mol)

isomer: relative enthalpy (kJ/mol)
CC[C@@H]1CC[C@H](CC(C)=O)C1: 0.0
CC[C@@H]1CC[C@@H](CC(C)=O)C1: 0.1

C11H13N3O (±3 kJ/mol)

CC(=O)Nc1cccc2cc(CN)[nH]c12: 0.0
CN(C)CC(=O)Nc1cccc(C#N)c1: 89.2
CN(C)c1cccc(NC(=O)CC#N)c1: 94.5
CC(C)Cc1cccc(C(=O)N=[N+]=[N-])c1: 178.1

C9H9BF3NO2 (±3 kJ/mol)

OB(O)C/N=C/c1ccc(C(F)(F)F)cc1: 0.0
OB(O)[C@@H]1N[C@H]1c1ccc(C(F)(F)F)cc1: 51.2

C15H18S (±1.1 kJ/mol)

C#C[C@@H]1C[C@@H](S)CC[C@@H]1Cc1ccccc1: 0.0
C#C[C@@H]1C[C@H](S)CC[C@H]1Cc1ccccc1: 3.0
C#C[C@@H]1C[C@@H](S)CC[C@H]1Cc1ccccc1: 6.5
C#C[C@@H]1C[C@H](S)CC[C@@H]1Cc1ccccc1: 9.7

C7H7F4N5O5S (±1.3 kJ/mol)

CC(F)(F)n1nnnc1/C(O)=C(/[N+](=O)[O-])S(=O)(=O)CC(F)F: 0.0
CC(F)(F)n1nnnc1/C(O)=C(\[N+](=O)[O-])S(=O)(=O)CC(F)F: 4.1

C4H9NO5S (±2 kJ/mol)

CS(=O)(=O)C(O)(O)CC(N)=O: 0.0
O=C(O)CS(=O)(=O)NCCO: 53.4
COCN(C(=O)O)S(C)(=O)=O: 66.8
CC(=O)OCS(=O)(=O)NCO: 71.8
COC(=O)CS(=O)(=O)NCO: 74.1
CS(=O)(=O)[C@@H](N)C(=O)OCO: 74.8
CS(=O)(=O)COC(=O)OCN: 78.2
COCNS(=O)(=O)CC(=O)O: 81.7
COC(=O)CNS(=O)(=O)CO: 88.8
CS(=O)(=O)COC(=O)[C@@H](N)O: 90.7
COCS(=O)(=O)NCC(=O)O: 103.6
C[C@@H](CS(C)(=O)=O)O[N+](=O)[O-]: 448.8

C5H6O4 (±1.7 kJ/mol)

C/C(=C\C(=O)O)C(=O)O: 0.0
CC(=O)CC(=O)C(=O)O: 43.1
O=CCCC(=O)C(=O)O: 61.8
O=C(O)[C@@H]1C=CCOO1: 349.8

C8H8N2O2 (±2 kJ/mol)

CC(=O)Nc1ncccc1C=O: 0.0
C=CCc1nccc(C(=O)O)n1: 41.9
O=C(O)c1ccnc(C2CC2)n1: 53.4
CC(=O)c1ccnc(C(C)=O)n1: 54.6
C=Cc1ccnc(OC(C)=O)n1: 55.1
CC(=O)Oc1ccc(CC#N)[nH]1: 60.2